Calculated geometry (gas phase, Å, at the energy minimum)

**CN[C@@H](CN[C@]12CCCC[C@@H]1[C@@H](C(N)=O)CCO2)n1cnnn1, C14H25N7O2**

Rotational constants (GHz): 0.531, 0.146, 0.128

48
C14H25N7O2
C 2.824 1.088 1.967
C 1.727 0.178 2.514
H 1.723 0.213 3.605
H -1.090 -2.423 -2.518
H 1.032 -1.259 0.521
H -3.036 -0.241 -2.736
H 3.527 1.887 0.088
N 0.654 -1.510 -4.389
N -1.444 -1.504 -2.284
O -0.795 0.961 4.650
C -0.390 -0.549 -2.387
H -0.998 -2.158 4.227
N 0.429 -0.700 -0.060
H -0.741 -1.231 2.229
C -0.837 -0.103 4.061
C 1.393 1.618 -0.033
H 1.354 1.700 -1.120
H -3.362 -1.958 -2.957
H 1.934 -0.863 2.242
C 0.316 0.657 0.460
C -2.114 0.418 1.994
H 1.639 -0.286 -1.777
O -0.919 1.220 0.029
H -2.057 -0.504 0.041
H 3.027 0.211 0.010
C 0.359 0.615 1.995
H 2.687 2.087 2.390
N 1.035 -1.109 -5.559
H 1.039 -1.927 -1.610
H -0.097 1.599 -4.354
C 2.775 1.183 0.445
H 0.202 1.648 2.319
C -2.063 0.495 0.480
C 0.237 0.606 -4.593
H -2.229 1.417 2.417
H 1.154 2.607 0.362
H -2.979 -0.177 2.296
C 0.776 -0.880 -1.456
C -0.820 -0.188 2.546
N 0.790 0.215 -5.720
N 0.146 -0.439 -3.761
N -0.906 -1.291 4.718
H -2.399 -1.085 -4.159
H -2.919 1.048 0.096
H 3.804 0.736 2.293
H -0.991 -1.278 5.718
H -0.781 0.440 -2.150
C -2.613 -1.182 -3.089

**CN[C@@H](CN[C@]12CCCC[C@@H]1[C@H](C(N)=O)CCO2)n1cnnn1, C14H25N7O2**

Rotational constants (GHz): 0.443, 0.195, 0.178

48
C14H25N7O2
H 0.852 -4.621 -0.141
C 0.781 -2.066 -3.888
C -0.849 -0.983 1.661
H 0.910 0.757 -0.565
H -2.765 -0.171 2.253
C 1.518 -1.172 -0.304
H -0.466 3.532 1.708
N 0.036 -2.940 -1.180
C 1.388 2.565 2.186
C 1.203 -2.068 -1.499
H -2.547 2.278 0.586
H 0.269 -0.630 -2.507
H -0.560 -1.909 1.165
C 0.596 3.237 -0.094
C -0.013 -4.092 -0.501
O 1.161 0.163 2.145
C -0.691 1.467 1.270
N 1.012 -1.298 -2.674
O 1.284 2.584 -0.867
C 0.163 2.749 1.277
H 2.879 1.078 2.645
C 2.068 1.231 1.936
H 0.701 -1.381 -4.728
H -3.607 0.289 -0.042
H 2.098 3.383 2.048
H -0.122 -2.682 -3.853
C -1.840 1.509 0.261
C 0.083 0.143 1.189
H 2.029 -2.766 -1.654
H -1.465 1.817 -0.717
H 1.639 -2.714 -4.067
C -2.542 0.147 0.139
N -1.267 -4.461 -0.355
H 0.467 4.867 -1.301
H 2.483 1.198 0.924
C -2.335 -0.693 1.395
H 1.051 2.585 3.224
H 2.526 -0.782 -0.465
H 1.549 -1.776 0.602
H -0.680 -1.125 2.728
H -2.139 -0.397 -0.713
H -1.126 1.436 2.274
N 0.548 -0.100 -0.160
N 0.207 4.496 -0.405
N -1.223 -2.579 -1.462
H -2.873 -1.636 1.303
H -0.398 5.025 0.191
N -1.995 -3.494 -0.968

**OCCc1scnc1/C=N/O, C6H8N2O2S**

Rotational constants (GHz): 1.332, 0.788, 0.544

19
C6H8N2O2S
N -1.189 0.613 1.499
C -0.304 -0.255 1.812
O -1.738 0.341 -1.371
H -0.808 1.910 -2.352
H 1.447 1.405 -1.565
N 1.116 -2.075 1.123
S 2.012 -1.415 -1.177
C 0.962 -0.307 -0.393
O -1.881 1.041 2.634
H -0.205 -0.598 2.837
H -0.339 0.274 -2.821
C 0.579 -0.844 0.812
H -2.539 1.640 2.274
C 1.876 -2.490 0.157
H -1.741 0.586 -0.436
C -0.596 0.906 -1.970
H 0.357 1.703 -0.216
C 0.595 1.001 -1.016
H 2.398 -3.434 0.169

**Cc1nnnc2cc(Cl)nnc12, C6H4ClN5**

Rotational constants (GHz): 2.011, 0.539, 0.426

16
C6H4ClN5
C -0.827 1.731 1.247
C -0.311 1.207 0.061
H -1.105 2.770 1.335
H 0.087 -2.714 -1.175
H 1.700 -2.330 -0.619
N -0.615 -0.478 2.211
N -0.133 -0.966 1.102
N 0.690 0.169 -2.213
Cl -1.569 1.333 3.797
N -0.138 2.009 -1.044
N 0.339 1.498 -2.115
H 1.323 -2.215 -2.359
C 0.942 -2.065 -1.354
C -0.951 0.831 2.279
C 0.020 -0.143 0.037
C 0.545 -0.638 -1.190

**C1=C[C@@H](C2CCC2)CCC1, C10H16**

Rotational constants (GHz): 3.275, 0.767, 0.655

26
C10H16
H 2.326 -2.942 1.141
C -0.124 0.449 -1.546
H 0.220 -0.294 -2.258
H -1.533 3.407 -1.587
C 0.747 -0.960 0.306
C 1.249 -2.940 0.984
H -2.379 1.793 -0.001
H -1.580 3.036 0.949
H 0.854 -3.924 1.228
H 1.706 -0.435 0.282
C -0.358 -0.019 -0.136
C -1.407 2.237 0.228
C 0.590 -1.712 1.648
H -0.067 1.972 -2.977
H -1.294 -0.595 -0.115
H 1.059 -1.290 2.534
H -0.089 -2.689 -0.730
C -0.497 1.165 0.816
C 0.885 -2.335 -0.389
H 0.495 1.594 0.991
H 1.604 -2.434 -1.200
H -0.466 -1.897 1.857
H -0.872 0.822 1.782
C -0.799 2.802 -1.051
H 0.025 3.478 -0.804
C -0.295 1.710 -1.950